Conformers, computed (gas phase, atoms numbered as in the SMILES, hydrogens last, ±0.1 kcal/mol)

CN(/C=C\C(C)(C)C)CCCO

conformer: shape, energy above the lowest (kcal/mol)
1: C1-N2-C3-C4 76°; C3-C4-C5-C6 -102°; C1-N2-C9-C10 -165°; N2-C9-C10-C11 68°; C9-C10-C11-O12 -64°, 0.00
2: C1-N2-C3-C4 81°; C3-C4-C5-C6 -105°; C1-N2-C9-C10 -70°; N2-C9-C10-C11 -61°; C9-C10-C11-O12 68°, 0.16
3: C1-N2-C3-C4 -147°; C3-C4-C5-C6 14°; C1-N2-C9-C10 65°; N2-C9-C10-C11 59°; C9-C10-C11-O12 -67°, 0.54
4: C1-N2-C3-C4 102°; C3-C4-C5-C6 -23°; C1-N2-C9-C10 -169°; N2-C9-C10-C11 66°; C9-C10-C11-O12 64°, 2.37
5: C1-N2-C3-C4 92°; C3-C4-C5-C6 14°; C1-N2-C9-C10 -168°; N2-C9-C10-C11 -177°; C9-C10-C11-O12 -61°, 2.97

O=C[C@H]1CC[C@H](F)C1

1: O1-C2-C3-C4 -110°, 0.00
2: O1-C2-C3-C4 124°, 1.28
3: O1-C2-C3-C4 -115°, 2.37

O=C[C@H]1CC[C@@H](F)C1

1: O1-C2-C3-C4 117°, 0.00
2: O1-C2-C3-C4 21°, 0.28
3: O1-C2-C3-C4 -115°, 1.33
4: O1-C2-C3-C4 7°, 1.47
5: O1-C2-C3-C4 125°, 1.83

O=C(CS)OCCCO

1: O1-C2-C3-S4 82°; C2-C3-S4-H12 -64°; O1-C2-O5-C6 -4°; C2-O5-C6-C7 97°; O5-C6-C7-C8 -66°; hydrogen bond O9-H···O1 2.00 Å, 0.00
2: O1-C2-C3-S4 -124°; C2-C3-S4-H12 146°; O1-C2-O5-C6 4°; C2-O5-C6-C7 -97°; O5-C6-C7-C8 66°; hydrogen bond O9-H···O1 2.01 Å, 2.07
3: O1-C2-C3-S4 -134°; C2-C3-S4-H12 -76°; O1-C2-O5-C6 1°; C2-O5-C6-C7 172°; O5-C6-C7-C8 -65°, 2.76
4: O1-C2-C3-S4 80°; C2-C3-S4-H12 -62°; O1-C2-O5-C6 -4°; C2-O5-C6-C7 -81°; O5-C6-C7-C8 177°, 2.87
5: O1-C2-C3-S4 106°; C2-C3-S4-H12 66°; O1-C2-O5-C6 -2°; C2-O5-C6-C7 82°; O5-C6-C7-C8 180°, 3.26

C/C(=C/CN)c1ccccc1

1: C2-C3-C4-N5 -123°; C3-C4-N5-H18 -60°; C1-C2-C6-C7 124°, 0.00
2: C2-C3-C4-N5 -100°; C3-C4-N5-H18 -170°; C1-C2-C6-C7 -133°, 0.04
3: C2-C3-C4-N5 -115°; C3-C4-N5-H18 -62°; C1-C2-C6-C7 -120°, 0.19
4: C2-C3-C4-N5 -122°; C3-C4-N5-H18 66°; C1-C2-C6-C7 -81°, 0.32

C/C(=C\CN)c1ccccc1

1: C2-C3-C4-N5 120°; C3-C4-N5-H18 -54°; C1-C2-C6-C7 -145°, 0.00
2: C2-C3-C4-N5 -128°; C3-C4-N5-H18 66°; C1-C2-C6-C7 148°, 0.01
3: C2-C3-C4-N5 -110°; C3-C4-N5-H18 -61°; C1-C2-C6-C7 34°, 0.12
4: C2-C3-C4-N5 -119°; C3-C4-N5-H18 -178°; C1-C2-C6-C7 34°, 0.27